**Reaction enthalpies from bond strengths, computed (isolated molecules, 298.15 K, bond dissociation enthalpies in kcal/mol, from a machine-learned potential, ±0.6 kcal/mol)**

COc1ccc2c(CO)c[nH]c2c1 + hydrogen sulfide, S -> methanethiol, CS + OCc1c[nH]c2cc(O)ccc12: ΔH -6.1 kcal/mol
  broken: C-O in COc1ccc2c(CO)c[nH]c2c1 60.6, S-H in hydrogen sulfide, S 90.9
  formed: C-S in methanethiol, CS 74.4, O-H in OCc1c[nH]c2cc(O)ccc12 83.2